Calculated geometry (isolated molecules, Å, at the energy minimum)

20
C7H11NO
H -1.142 -3.121 1.650
C -0.293 -2.162 -0.129
H -0.723 2.675 -2.227
C -0.830 -1.060 1.957
H -1.312 0.747 0.887
H -1.170 -1.057 2.983
H 2.020 0.836 -0.899
H 0.956 -1.048 -1.455
H -0.363 -3.022 -0.775
H 1.806 1.628 0.688
C 1.291 1.164 -0.152
H 0.570 1.527 -2.640
O 0.473 2.186 -0.677
C 0.418 -1.082 -0.517
C -0.166 1.810 -1.880
N 0.582 0.011 0.307
H -0.854 0.975 -1.730
H -0.016 0.932 2.062
C -0.815 -2.183 1.224
C -0.435 0.246 1.325

Structure: COCN1C=CC=CC1

28
C11H10F3NO2S
H 2.925 -1.585 -1.020
H -1.555 0.886 1.004
H -0.316 0.275 2.094
O -4.410 -1.509 3.345
H 2.798 0.101 -2.851
C -1.531 -1.249 1.185
S -0.360 -2.653 1.312
C 0.126 1.082 -1.006
C 1.600 3.139 -2.899
C 2.147 -0.834 -1.014
C 1.217 -0.810 0.020
C -2.459 -1.308 2.349
C -0.807 0.103 1.131
H -0.657 1.827 -1.033
O 0.975 1.959 -3.075
C 0.200 0.151 0.022
N -3.701 -1.496 2.138
H 1.971 -2.577 0.980
C 1.078 1.051 -2.013
H -2.067 -1.194 3.357
H -5.312 -1.660 3.054
H -2.109 -1.386 0.273
C 1.237 -1.791 1.147
H 1.476 -1.300 2.090
F 2.913 2.997 -2.711
F 1.407 3.863 -3.985
F 1.128 3.816 -1.851
C 2.086 0.103 -2.040

Structure: O/N=C/[C@H]1Cc2cc(OC(F)(F)F)ccc2CS1

39
C18H17N3O
C -1.244 -0.123 1.734
C 1.267 0.423 2.008
H -0.592 0.315 -6.951
H -1.198 1.693 -5.069
H -0.319 -1.139 -5.851
C 0.578 3.110 2.493
H -1.185 1.611 -0.398
H -2.147 0.480 1.617
O 0.311 -2.198 3.366
C -1.002 0.200 -3.509
H -0.933 -1.927 -3.883
H 3.274 1.089 2.318
C -1.018 -1.493 -1.793
H 2.123 -1.472 3.839
C -1.143 -1.021 0.535
C -0.947 0.651 -4.906
C -0.974 -1.133 -3.151
C 1.756 -0.986 1.773
C -0.396 2.162 2.210
H -1.379 -0.755 2.608
H 0.298 4.138 2.677
C -1.136 0.844 -1.158
C -0.604 -0.101 -5.955
C 1.909 2.719 2.534
H 1.260 -1.445 0.918
C 2.234 1.392 2.292
C -1.099 -0.518 -0.791
H -1.436 2.464 2.185
N -1.110 -2.315 0.767
N -0.985 -2.832 -1.486
C -0.081 0.823 1.967
H -1.118 2.224 -2.775
H -0.157 -2.578 2.610
N -1.030 -3.213 -0.263
C 1.639 -1.925 2.974
C -1.092 1.181 -2.487
H 2.815 -0.933 1.512
H 2.687 3.437 2.750
H 2.172 -2.851 2.740

Structure: C=Cc1ccc2c(Cc3ccccc3CCO)nnnc2c1

18
C3H9BO4S
H -0.390 -0.701 -1.240
C -0.643 0.150 -0.606
O -1.205 0.594 1.909
C 0.381 1.286 -0.697
B 1.922 0.903 -0.731
O 2.493 -0.139 -0.084
C -2.100 -1.650 0.943
H 0.203 1.982 0.128
S -0.790 -0.474 1.049
H 3.639 1.455 -1.415
O 2.718 1.717 -1.484
H 1.885 -0.628 0.490
O 0.411 -1.209 1.373
H 0.163 1.852 -1.604
H -1.643 0.500 -0.864
H -2.194 -2.074 1.940
H -1.833 -2.423 0.229
H -3.017 -1.141 0.662

Structure: CS(=O)(=O)CCB(O)O

21
C8H8N2O3
C 1.396 -1.120 0.827
C -0.266 1.633 -1.144
H 1.604 1.757 -2.185
C -1.010 -1.412 0.974
H -1.846 -1.985 1.341
H 2.383 -1.467 1.087
C 0.283 -1.811 1.275
H 0.264 2.624 -2.948
N -1.063 2.612 -0.920
C -1.190 -0.274 0.202
C 0.538 1.724 -2.405
O -1.763 2.478 0.286
H 2.058 0.556 -0.315
H -2.188 0.058 -0.039
O -0.515 -3.585 2.512
C 1.199 0.009 0.043
C -0.090 0.447 -0.270
H -2.267 3.294 0.313
N 0.481 -3.015 2.093
O 1.631 -3.372 2.304
H 0.360 0.851 -3.032

Structure: C/C(=N/O)c1ccc([N+](=O)[O-])cc1

11
C4H4F2O
C 1.201 0.768 0.144
O -1.969 -1.871 -1.695
H -0.629 0.978 1.221
C -0.693 -0.861 0.183
F 1.610 0.436 -1.137
H -0.798 1.126 -0.524
C -1.359 -1.415 -0.812
H 1.743 0.132 0.842
H 1.465 1.810 0.318
C -0.296 0.567 0.265
F -0.276 -1.669 1.195

Structure: O=C=C(F)CCF